**Calculated electron affinities of radicals (isolated molecules, 298.15 K, ±0.5 kcal/mol)**

| radical | anion | electron affinity (kcal/mol) |
| --- | --- | --- |
| CC(C[NH])c1ccncc1 | CC(C[NH-])c1ccncc1 | 27.8 |
| CCOC1[N]C(C)OCCC1C | CCOC1[N-]C(C)OCCC1C | 36.0 |
| CN(C)C1C[C](C#N)CO1 | CN(C)C1C[C-](C#N)CO1 | 37.1 |
| C[Si](C)(C)C[CH]C=O | C[Si](C)(C)C[CH-]C=O | 39.3 |
| NC(=O)[CH]CCCC(F)(F)F | NC(=O)[CH-]CCCC(F)(F)F | 42.5 |
| CCCC([O])CN(C)C | CCCC([O-])CN(C)C | 45.8 |
| [CH2]C(=O)ON=CCCl | [CH2-]C(=O)ON=CCCl | 49.7 |
| CC(C)([O])CF | CC(C)([O-])CF | 53.3 |
| [CH2]C(=O)c1ccncn1 | [CH2-]C(=O)c1ccncn1 | 54.0 |
| [CH2]C(=O)c1ccc2cc(C(=O)O)oc2c1 | [CH2-]C(=O)c1ccc2cc(C(=O)O)oc2c1 | 55.2 |
| [NH]C(=O)CCCCC(F)(F)F | [NH-]C(=O)CCCCC(F)(F)F | 71.8 |
| CC(=O)c1ccc2cc(C([O])=O)oc2c1 | CC(=O)c1ccc2cc(C(=O)[O-])oc2c1 | 94.8 |